# Calculated geometry and vibrations (isolated molecules, Å, at the energy minimum)

## C#CC[C@@H](C=C)OC(=O)CC, C9H12O2

Frequencies (harmonic, cm-1): 36, 56, 65, 78, 118, 131, 162, 215, 238, 272, 337, 351, 378, 433, 490, 584, 616, 645, 658, 667, 684, 814, 836, 904, 949, 969, 989, 1019, 1029, 1049, 1098, 1112, 1117, 1148, 1216, 1225, 1291, 1315, 1320, 1364, 1385, 1411, 1428, 1457, 1472, 1482, 1503, 1511, 1698, 1798, 2178, 3055, 3056, 3058, 3074, 3094, 3110, 3136, 3141, 3161, 3179, 3255, 3463
Zero-point energy: 496.9 kJ/mol
Entropy at 298.15 K (vibrations below 60 cm^-1 counted as 60): 467.8 J/(mol K)
Rotational constants (GHz): 1.836, 0.612, 0.486

23
C#CC[C@@H](C=C)OC(=O)CC C9H12O2
C 0.59 0.85 0.27
H 0.84 1.16 -0.75
H -1.80 -3.93 -1.92
C 0.01 4.28 0.74
O -0.80 -0.18 -1.76
H -1.37 -2.56 0.13
H -2.53 -2.34 -2.10
C -0.28 3.12 0.76
H 0.26 5.32 0.73
C -0.82 -2.39 -0.79
H -1.44 1.51 0.09
O 0.19 -0.53 0.23
H 3.25 0.16 2.41
H 2.12 1.99 1.30
H 0.13 -2.92 -0.68
H 2.06 -1.05 1.66
H -0.87 1.36 1.76
C -0.60 1.69 0.75
H -1.02 -2.70 -2.92
C -1.59 -2.87 -2.00
C 2.39 -0.03 1.78
C -0.49 -0.92 -0.86
C 1.78 0.98 1.16

## C#CC[C@@H](C=C)OC(=O)CC1CC1, C11H14O2

Frequencies (harmonic, cm-1): 24, 33, 52, 70, 72, 110, 132, 156, 207, 268, 318, 332, 345, 375, 388, 392, 459, 621, 642, 653, 662, 736, 744, 781, 822, 844, 852, 880, 919, 947, 955, 956, 984, 1015, 1022, 1050, 1054, 1062, 1078, 1124, 1145, 1186, 1202, 1223, 1250, 1256, 1286, 1300, 1319, 1334, 1363, 1384, 1419, 1471, 1475, 1478, 1482, 1520, 1699, 1788, 2176, 3058, 3065, 3095, 3106, 3126, 3143, 3146, 3148, 3175, 3178, 3230, 3240, 3243, 3463
Zero-point energy: 588.0 kJ/mol
Entropy at 298.15 K (vibrations below 60 cm^-1 counted as 60): 498.5 J/(mol K)
Rotational constants (GHz): 1.225, 0.502, 0.419

27
C#CC[C@@H](C=C)OC(=O)CC1CC1 C11H14O2
C -1.67 1.06 1.22
H -1.14 0.28 3.22
H -0.15 2.31 2.06
H -2.32 -2.62 -1.82
O 1.57 0.49 1.52
H -2.49 2.35 2.81
H 1.06 -1.84 0.59
C 1.69 -0.37 -2.45
C 1.08 -1.84 -0.50
H -2.03 0.63 0.29
C -1.35 -2.40 -1.44
C -1.90 0.24 2.46
H 3.77 -0.05 -2.53
H 2.90 -0.13 -4.16
H -2.39 -0.71 2.35
C -0.25 -2.16 -1.01
H 0.77 -0.49 -3.01
C 1.59 -0.47 -0.97
O 0.66 0.55 -0.55
C -2.71 1.49 2.21
C 2.85 -0.17 -3.08
H -3.75 1.37 1.94
C -0.39 1.84 1.10
H -0.48 2.62 0.34
H 2.55 -0.28 -0.50
C 0.74 0.91 0.75
H 1.79 -2.60 -0.82